## Electron affinities of radicals (computed, isolated molecules, 298.15 K, ±0.019 eV)

radical,anion,electron affinity (eV)
CC([O])(C#N)CN,CC([O-])(C#N)CN,3.019